Geometry and vibrations (calculated, isolated molecules, Å, at the energy minimum)

C/C(=C/O)c1ccncc1, C8H9NO

Frequencies (harmonic, cm-1): 47, 114, 185, 189, 255, 291, 330, 383, 444, 489, 514, 587, 619, 678, 746, 765, 842, 896, 903, 986, 1004, 1006, 1009, 1068, 1090, 1105, 1112, 1177, 1239, 1248, 1259, 1344, 1373, 1414, 1425, 1444, 1488, 1507, 1533, 1590, 1644, 1710, 3033, 3093, 3124, 3170, 3174, 3188, 3202, 3206, 3782
Zero-point energy: 97.2 kcal/mol
Entropy at 298.15 K (vibrations below 60 cm^-1 counted as 60): 389.2 J/(mol K)
Rotational constants (GHz): 2.410, 0.995, 0.775

19
C8H9NO
H -2.0829 -1.1746 -0.2825
H -1.8020 1.2481 2.8150
C 0.3834 -1.0230 -0.6141
O -1.8222 -2.0144 -0.6753
C 0.3725 1.4617 -0.2806
H 0.9956 1.5937 -1.1536
H 2.4903 -1.0505 -0.1903
H -1.1347 -0.8363 1.6730
N -0.8153 2.5111 1.5301
C -0.0414 2.5716 0.4423
H 2.0899 -0.3505 -1.7512
C -0.4882 -1.9924 -0.9268
H -0.1753 -2.8778 -1.4615
C 1.8183 -1.1358 -1.0446
C -0.0317 0.1871 0.1231
C -1.1888 1.2923 1.9241
H 0.2619 3.5633 0.1320
H 1.9988 -2.0935 -1.5291
C -0.8281 0.1199 1.2700

C/C(=C\O)c1ccncc1, C8H9NO

Frequencies (harmonic, cm-1): 55, 120, 124, 167, 285, 308, 363, 378, 389, 437, 506, 563, 638, 678, 754, 774, 832, 878, 915, 971, 979, 1003, 1009, 1052, 1087, 1097, 1118, 1169, 1246, 1250, 1284, 1347, 1365, 1407, 1426, 1447, 1490, 1513, 1535, 1593, 1644, 1708, 3029, 3091, 3113, 3169, 3172, 3200, 3202, 3223, 3827
Zero-point energy: 97.1 kcal/mol
Entropy at 298.15 K (vibrations below 60 cm^-1 counted as 60): 393.1 J/(mol K)
Rotational constants (GHz): 3.293, 0.802, 0.661

19
C8H9NO
C -1.5205 0.8995 -2.1685
H 1.9924 -1.5247 1.7778
C 0.3856 1.4846 -0.3466
O -0.3559 -2.6750 2.0617
H -2.2734 0.6817 -2.9152
H 1.1500 1.7855 0.3553
H 0.3785 3.3848 -1.3407
C -0.0522 2.3921 -1.3035
H 2.3477 -0.3202 0.5629
C -1.1506 -0.0773 -1.2573
H -1.5877 -1.8205 0.7194
H -1.6015 -1.0571 -1.3220
H 0.5294 -2.5600 2.4159
N -0.9938 2.1282 -2.2101
H 1.6378 0.1685 2.0973
C -0.1761 0.2071 -0.2946
C 0.2568 -0.7666 0.7220
C 1.6240 -0.6032 1.3257
C -0.5903 -1.7273 1.1205

C/C(=C\OC(F)(F)F)C(F)(F)F, C5H4F6O

Frequencies (harmonic, cm-1): 18, 48, 61, 98, 109, 183, 234, 243, 300, 358, 415, 453, 472, 479, 581, 608, 620, 627, 655, 728, 818, 874, 917, 1004, 1074, 1124, 1177, 1180, 1223, 1232, 1257, 1325, 1375, 1412, 1439, 1497, 1502, 1766, 3056, 3122, 3165, 3240
Zero-point energy: 60.1 kcal/mol
Entropy at 298.15 K (vibrations below 60 cm^-1 counted as 60): 452.1 J/(mol K)
Rotational constants (GHz): 1.973, 0.426, 0.400

16
C5H4F6O
H 2.2244 0.2682 1.3904
H 2.1087 0.0191 -0.3564
C -0.5178 -0.2356 -0.2033
F 0.0948 0.8881 2.8912
F -1.4860 -2.5607 -1.2879
F -1.7171 -0.8683 -2.5816
C -0.3916 1.2573 1.6983
C 1.7433 0.6116 0.4758
F -0.1207 -2.2723 -2.9288
O 0.0505 -0.9534 -1.2340
C -0.8161 -1.6560 -1.9985
H 2.0284 1.6509 0.3200
H -1.5885 -0.3082 -0.0999
F -0.1538 2.5708 1.5781
F -1.7167 1.0978 1.7446
C 0.2580 0.4909 0.5923